Conformers (computed, isolated molecules, atoms numbered as in the SMILES, hydrogens last, from a machine-learned potential, ±0.4 kJ/mol):

**N#C[C@](N)(CN)CC(N)=O**

| conformer | shape | relative energy (kJ/mol) |
| --- | --- | --- |
| 1 | C2-C3-N4-H11 -72°; C2-C3-C5-N6 62°; C3-C5-N6-H15 -78°; C2-C3-C7-C8 169°; C3-C7-C8-N9 54°; hydrogen bond N9-H···N4 2.10 Å | 0.0 |
| 2 | C2-C3-N4-H11 -52°; C2-C3-C5-N6 -177°; C3-C5-N6-H15 -155°; C2-C3-C7-C8 72°; C3-C7-C8-N9 -88° | 4.7 |
| 3 | C2-C3-N4-H11 73°; C2-C3-C5-N6 -176°; C3-C5-N6-H15 88°; C2-C3-C7-C8 71°; C3-C7-C8-N9 -87° | 4.8 |
| 4 | C2-C3-N4-H11 -71°; C2-C3-C5-N6 -65°; C3-C5-N6-H15 -83°; C2-C3-C7-C8 166°; C3-C7-C8-N9 71°; hydrogen bond N9-H···N4 2.25 Å | 8.5 |
| 5 | C2-C3-N4-H11 -63°; C2-C3-C5-N6 -61°; C3-C5-N6-H15 75°; C2-C3-C7-C8 176°; C3-C7-C8-N9 -159°; hydrogen bond N4-H···O10 2.14 Å | 9.8 |

**C#CC[C@H]1C[C@H]1/C=C\[SiH3]**

| conformer | shape | relative energy (kJ/mol) |
| --- | --- | --- |
| 1 | C2-C3-C4-C5 87°; C5-C6-C7-C8 -153° | 0.0 |
| 2 | C2-C3-C4-C5 -151°; C5-C6-C7-C8 173° | 1.1 |
| 3 | C2-C3-C4-C5 -154°; C5-C6-C7-C8 -45° | 2.0 |
| 4 | C2-C3-C4-C5 82°; C5-C6-C7-C8 -41° | 4.2 |